Bonds broken and formed, computed (gas phase, 298.15 K, bond dissociation enthalpies in kcal/mol, machine-learned potential, ±0.5 kcal/mol):

CP(C)C1CC1S + chlorine, ClCl → hydrogen chloride, Cl + CP(CCl)C1CC1S: ΔH -27.0 kcal/mol
  broken: H-C in CP(C)C1CC1S 97.7, Cl-Cl in chlorine, ClCl 57.8
  formed: H-Cl in hydrogen chloride, Cl 103.0, C-Cl in CP(CCl)C1CC1S 79.5